# Enthalpies of isomers of C12H12O2S (computed, isolated molecules, 298.15 K, ±0.011 eV)

| isomer | relative enthalpy (eV) |
| --- | --- |
| C=C[C@H](S/C=C\C(=O)O)c1ccccc1 | 0.004 |
| C=C[C@H](S/C=C/C(=O)O)c1ccccc1 | 0.000 |